**Conformers, computed (isolated molecules, atoms numbered as in the SMILES, hydrogens last, from a machine-learned potential, ±0.4 kJ/mol)**

**C=C[C@H]1CCC[C@@H](Br)N1**

conformer	shape	ΔE (kJ/mol)
1	C1-C2-C3-C4 117°; C2 on C3 equatorial; Br8 on C7 equatorial	0.00
2	C1-C2-C3-C4 -111°; C2 on C3 equatorial; Br8 on C7 equatorial	1.41
3	C1-C2-C3-C4 -132°; C2 on C3 equatorial; Br8 on C7 equatorial	6.25
4	C1-C2-C3-C4 1°; C2 on C3 equatorial; Br8 on C7 equatorial	6.85
5	C1-C2-C3-C4 114°; C2 on C3 equatorial; Br8 on C7 equatorial	10.70

**C=C(C)/C(CC(C)(C)C)=N\C**

conformer	shape	ΔE (kJ/mol)
1	C1-C2-C4-C5 -126°; C2-C4-C5-C6 74°; C4-C5-C6-C7 46°	0.00
2	C1-C2-C4-C5 -63°; C2-C4-C5-C6 -74°; C4-C5-C6-C7 -50°	2.07
3	C1-C2-C4-C5 110°; C2-C4-C5-C6 -108°; C4-C5-C6-C7 171°	2.62
4	C1-C2-C4-C5 -109°; C2-C4-C5-C6 -124°; C4-C5-C6-C7 52°	4.85

**C=CCC/C=C\c1ccco1**

conformer	shape	ΔE (kJ/mol)
1	C1-C2-C3-C4 117°; C2-C3-C4-C5 179°; C3-C4-C5-C6 -88°; C5-C6-C7-C8 -175°	0.00
2	C1-C2-C3-C4 -119°; C2-C3-C4-C5 -177°; C3-C4-C5-C6 -89°; C5-C6-C7-C8 -175°	0.21
3	C1-C2-C3-C4 120°; C2-C3-C4-C5 -67°; C3-C4-C5-C6 105°; C5-C6-C7-C8 178°	0.98
4	C1-C2-C3-C4 1°; C2-C3-C4-C5 177°; C3-C4-C5-C6 88°; C5-C6-C7-C8 176°	1.04
5	C1-C2-C3-C4 -116°; C2-C3-C4-C5 -59°; C3-C4-C5-C6 -89°; C5-C6-C7-C8 -175°	1.85